Enthalpies of homolysis, calculated (isolated molecules, 298.15 K, ±1.9 kJ/mol)

**C=C(O)CN**

{"bond": "C-N", "radicals_formed": "[CH2]C(=C)O + amino radical, [NH2]", "enthalpy_of_homolysis_kj_per_mol": 315.7}
{"bond": "C-H", "radicals_formed": "C=C(O)[CH]N + hydrogen atom, [H]", "enthalpy_of_homolysis_kj_per_mol": 342.8}
{"bond": "O-H", "radicals_formed": "C=C([O])CN + hydrogen atom, [H]", "enthalpy_of_homolysis_kj_per_mol": 361.8}
{"bond": "C-C", "radicals_formed": "C=[C]O + [CH2]N", "enthalpy_of_homolysis_kj_per_mol": 403.7}
{"bond": "N-H", "radicals_formed": "C=C(O)C[NH] + hydrogen atom, [H]", "enthalpy_of_homolysis_kj_per_mol": 423.0}
{"bond": "C-O", "radicals_formed": "C=[C]CN + hydroxyl radical, [OH]", "enthalpy_of_homolysis_kj_per_mol": 465.7}
{"bond": "C-H", "radicals_formed": "[CH]=C(O)CN + hydrogen atom, [H]", "enthalpy_of_homolysis_kj_per_mol": 480.0}

**oxiranylcyclopentane, C1CCC(C2CO2)C1**

{"bond": "C-C", "radicals_formed": "[CH]1CCCC1 + [CH]1CO1", "enthalpy_of_homolysis_kj_per_mol": 387.8}
{"bond": "C-H", "radicals_formed": "C1CC[C](C2CO2)C1 + hydrogen atom, [H]", "enthalpy_of_homolysis_kj_per_mol": 388.0}
{"bond": "C-H", "radicals_formed": "[CH]1CCC(C2CO2)C1 + hydrogen atom, [H]", "enthalpy_of_homolysis_kj_per_mol": 403.1}
{"bond": "C-H", "radicals_formed": "[CH]1CCCC1C1CO1 + hydrogen atom, [H]", "enthalpy_of_homolysis_kj_per_mol": 404.2}
{"bond": "C-H", "radicals_formed": "C1CCC([C]2CO2)C1 + hydrogen atom, [H]", "enthalpy_of_homolysis_kj_per_mol": 427.2}
{"bond": "C-H", "radicals_formed": "[CH]1OC1C1CCCC1 + hydrogen atom, [H]", "enthalpy_of_homolysis_kj_per_mol": 433.0}

**OB(O)c1ncco1**

{"bond": "O-H", "radicals_formed": "[O]B(O)c1ncco1 + hydrogen atom, [H]", "enthalpy_of_homolysis_kj_per_mol": 477.7}
{"bond": "C-H", "radicals_formed": "OB(O)c1n[c]co1 + hydrogen atom, [H]", "enthalpy_of_homolysis_kj_per_mol": 496.0}
{"bond": "C-H", "radicals_formed": "OB(O)c1nc[c]o1 + hydrogen atom, [H]", "enthalpy_of_homolysis_kj_per_mol": 504.5}
{"bond": "C-B", "radicals_formed": "O[B]O + [c]1ncco1", "enthalpy_of_homolysis_kj_per_mol": 508.3}
{"bond": "B-O", "radicals_formed": "hydroxyl radical, [OH] + O[B]c1ncco1", "enthalpy_of_homolysis_kj_per_mol": 614.4}

**C1CCC2CCC2NC1**

{"bond": "C-H", "radicals_formed": "C1CCC2CC[C]2NC1 + hydrogen atom, [H]", "enthalpy_of_homolysis_kj_per_mol": 380.0}
{"bond": "C-H", "radicals_formed": "[CH]1CCCC2CCC2N1 + hydrogen atom, [H]", "enthalpy_of_homolysis_kj_per_mol": 381.2}
{"bond": "N-H", "radicals_formed": "C1CCC2CCC2[N]C1 + hydrogen atom, [H]", "enthalpy_of_homolysis_kj_per_mol": 387.3}
{"bond": "C-H", "radicals_formed": "C1CC[C]2CCC2NC1 + hydrogen atom, [H]", "enthalpy_of_homolysis_kj_per_mol": 406.1}
{"bond": "C-H", "radicals_formed": "[CH]1CCCNC2CCC12 + hydrogen atom, [H]", "enthalpy_of_homolysis_kj_per_mol": 407.1}
{"bond": "C-H", "radicals_formed": "[CH]1CCNC2CCC2C1 + hydrogen atom, [H]", "enthalpy_of_homolysis_kj_per_mol": 408.9}
{"bond": "C-H", "radicals_formed": "[CH]1CCC2CCC2NC1 + hydrogen atom, [H]", "enthalpy_of_homolysis_kj_per_mol": 410.3}
{"bond": "C-H", "radicals_formed": "[CH]1CC2NCCCCC12 + hydrogen atom, [H]", "enthalpy_of_homolysis_kj_per_mol": 416.5}
{"bond": "C-H", "radicals_formed": "[CH]1CC2CCCCNC12 + hydrogen atom, [H]", "enthalpy_of_homolysis_kj_per_mol": 419.6}

**COC1CCC(S)CC1**

{"bond": "C-S", "radicals_formed": "COC1CC[CH]CC1 + sulfanyl radical, [SH]", "enthalpy_of_homolysis_kj_per_mol": 313.9}
{"bond": "C-O", "radicals_formed": "methyl radical, [CH3] + [O]C1CCC(S)CC1", "enthalpy_of_homolysis_kj_per_mol": 350.0}
{"bond": "C-O", "radicals_formed": "methoxy radical, C[O] + SC1CC[CH]CC1", "enthalpy_of_homolysis_kj_per_mol": 361.7}
{"bond": "S-H", "radicals_formed": "COC1CCC([S])CC1 + hydrogen atom, [H]", "enthalpy_of_homolysis_kj_per_mol": 366.0}
{"bond": "C-H", "radicals_formed": "COC1CC[C](S)CC1 + hydrogen atom, [H]", "enthalpy_of_homolysis_kj_per_mol": 389.9}
{"bond": "C-H", "radicals_formed": "CO[C]1CCC(S)CC1 + hydrogen atom, [H]", "enthalpy_of_homolysis_kj_per_mol": 397.8}
{"bond": "C-H", "radicals_formed": "[CH2]OC1CCC(S)CC1 + hydrogen atom, [H]", "enthalpy_of_homolysis_kj_per_mol": 400.9}
{"bond": "C-H", "radicals_formed": "COC1C[CH]C(S)CC1 + hydrogen atom, [H]", "enthalpy_of_homolysis_kj_per_mol": 413.3}
{"bond": "C-H", "radicals_formed": "COC1[CH]CC(S)CC1 + hydrogen atom, [H]", "enthalpy_of_homolysis_kj_per_mol": 414.8}